## Effects of one substituent, computed (gas phase, 298.15 K, from a machine-learned potential, ±3 kJ/mol)

### Bond dissociation enthalpy

{"substituent": "carboxy", "molecule": "NC(C(=O)O)C(=O)OCc1ccccc1", "product": "N[CH]C(=O)O + O=[C]OCc1ccccc1", "bond_dissociation_enthalpy_kj_per_mol": 300.5}
{"substituent": "acetamido", "molecule": "CC(=O)NC(N)C(=O)OCc1ccccc1", "product": "CC(=O)N[CH]N + O=[C]OCc1ccccc1", "bond_dissociation_enthalpy_kj_per_mol": 356.3}
{"substituent": "tert-butyl", "molecule": "CC(C)(C)C(N)C(=O)OCc1ccccc1", "product": "CC(C)(C)[CH]N + O=[C]OCc1ccccc1", "bond_dissociation_enthalpy_kj_per_mol": 364.5}
{"substituent": "nitro", "molecule": "NC(C(=O)OCc1ccccc1)[N+](=O)[O-]", "product": "N[CH][N+](=O)[O-] + O=[C]OCc1ccccc1", "bond_dissociation_enthalpy_kj_per_mol": 308.6}
{"substituent": "carbamoyl", "molecule": "NC(=O)C(N)C(=O)OCc1ccccc1", "product": "N[CH]C(N)=O + O=[C]OCc1ccccc1", "bond_dissociation_enthalpy_kj_per_mol": 315.5}
{"substituent": "aminomethyl", "molecule": "NCC(N)C(=O)OCc1ccccc1", "product": "N[CH]CN + O=[C]OCc1ccccc1", "bond_dissociation_enthalpy_kj_per_mol": 357.2}
{"substituent": "formyl", "molecule": "NC(C=O)C(=O)OCc1ccccc1", "product": "N[CH]C=O + O=[C]OCc1ccccc1", "bond_dissociation_enthalpy_kj_per_mol": 281.6}
{"substituent": "methoxycarbonyl", "molecule": "COC(=O)C(N)C(=O)OCc1ccccc1", "product": "COC(=O)[CH]N + O=[C]OCc1ccccc1", "bond_dissociation_enthalpy_kj_per_mol": 298.3}
{"substituent": "mercapto", "molecule": "NC(S)C(=O)OCc1ccccc1", "product": "N[CH]S + O=[C]OCc1ccccc1", "bond_dissociation_enthalpy_kj_per_mol": 347.7}
{"substituent": "methoxy", "molecule": "COC(N)C(=O)OCc1ccccc1", "product": "CO[CH]N + O=[C]OCc1ccccc1", "bond_dissociation_enthalpy_kj_per_mol": 362.1}
{"substituent": "ethyl", "molecule": "CCC(N)C(=O)OCc1ccccc1", "product": "CC[CH]N + O=[C]OCc1ccccc1", "bond_dissociation_enthalpy_kj_per_mol": 364.9}
{"substituent": "trifluoromethyl", "molecule": "NC(C(=O)OCc1ccccc1)C(F)(F)F", "product": "N[CH]C(F)(F)F + O=[C]OCc1ccccc1", "bond_dissociation_enthalpy_kj_per_mol": 344.2}
{"substituent": "cyclopropyl", "molecule": "NC(C(=O)OCc1ccccc1)C1CC1", "product": "N[CH]C1CC1 + O=[C]OCc1ccccc1", "bond_dissociation_enthalpy_kj_per_mol": 358.3}
{"substituent": "bromo", "molecule": "NC(Br)C(=O)OCc1ccccc1", "product": "N[CH]Br + O=[C]OCc1ccccc1", "bond_dissociation_enthalpy_kj_per_mol": 370.5}
{"substituent": "dimethylamino", "molecule": "CN(C)C(N)C(=O)OCc1ccccc1", "product": "CN(C)[CH]N + O=[C]OCc1ccccc1", "bond_dissociation_enthalpy_kj_per_mol": 357.7}
{"substituent": "fluoro", "molecule": "NC(F)C(=O)OCc1ccccc1", "product": "N[CH]F + O=[C]OCc1ccccc1", "bond_dissociation_enthalpy_kj_per_mol": 374.6}
{"substituent": "chloro", "molecule": "NC(Cl)C(=O)OCc1ccccc1", "product": "N[CH]Cl + O=[C]OCc1ccccc1", "bond_dissociation_enthalpy_kj_per_mol": 363.4}
{"substituent": "phenyl", "molecule": "NC(C(=O)OCc1ccccc1)c1ccccc1", "product": "N[CH]c1ccccc1 + O=[C]OCc1ccccc1", "bond_dissociation_enthalpy_kj_per_mol": 313.0}
{"substituent": "ethynyl", "molecule": "C#CC(N)C(=O)OCc1ccccc1", "product": "C#C[CH]N + O=[C]OCc1ccccc1", "bond_dissociation_enthalpy_kj_per_mol": 302.2}
{"substituent": "cyano", "molecule": "N#CC(N)C(=O)OCc1ccccc1", "product": "N#C[CH]N + O=[C]OCc1ccccc1", "bond_dissociation_enthalpy_kj_per_mol": 305.6}
{"substituent": "methylsulfonyl", "molecule": "CS(=O)(=O)C(N)C(=O)OCc1ccccc1", "product": "CS(=O)(=O)[CH]N + O=[C]OCc1ccccc1", "bond_dissociation_enthalpy_kj_per_mol": 341.5}
{"substituent": "isopropyl", "molecule": "CC(C)C(N)C(=O)OCc1ccccc1", "product": "CC(C)[CH]N + O=[C]OCc1ccccc1", "bond_dissociation_enthalpy_kj_per_mol": 365.0}
{"substituent": "methylthio", "molecule": "CSC(N)C(=O)OCc1ccccc1", "product": "CS[CH]N + O=[C]OCc1ccccc1", "bond_dissociation_enthalpy_kj_per_mol": 347.7}
{"substituent": "acetoxy", "molecule": "CC(=O)OC(N)C(=O)OCc1ccccc1", "product": "CC(=O)O[CH]N + O=[C]OCc1ccccc1", "bond_dissociation_enthalpy_kj_per_mol": 364.6}
{"substituent": "hydroxy", "molecule": "NC(O)C(=O)OCc1ccccc1", "product": "N[CH]O + O=[C]OCc1ccccc1", "bond_dissociation_enthalpy_kj_per_mol": 368.6}
{"substituent": "vinyl", "molecule": "C=CC(N)C(=O)OCc1ccccc1", "product": "C=C[CH]N + O=[C]OCc1ccccc1", "bond_dissociation_enthalpy_kj_per_mol": 296.8}
{"substituent": "amino", "molecule": "NC(N)C(=O)OCc1ccccc1", "product": "N[CH]N + O=[C]OCc1ccccc1", "bond_dissociation_enthalpy_kj_per_mol": 357.6}
{"substituent": "H", "molecule": "NCC(=O)OCc1ccccc1", "product": "[CH2]N + O=[C]OCc1ccccc1", "bond_dissociation_enthalpy_kj_per_mol": 362.1}
{"substituent": "hydroxymethyl", "molecule": "NC(CO)C(=O)OCc1ccccc1", "product": "N[CH]CO + O=[C]OCc1ccccc1", "bond_dissociation_enthalpy_kj_per_mol": 368.0}
{"substituent": "methyl", "molecule": "CC(N)C(=O)OCc1ccccc1", "product": "C[CH]N + O=[C]OCc1ccccc1", "bond_dissociation_enthalpy_kj_per_mol": 361.6}

{"substituent": "dimethylamino", "molecule": "CN(C)c1cccc(CCC(F)(F)F)c1", "product": "CN(C)c1cc[c]c(CCC(F)(F)F)c1 + [H]", "bond_dissociation_enthalpy_kj_per_mol": 476.2}
{"substituent": "nitro", "molecule": "O=[N+]([O-])c1cccc(CCC(F)(F)F)c1", "product": "O=[N+]([O-])c1cc[c]c(CCC(F)(F)F)c1 + [H]", "bond_dissociation_enthalpy_kj_per_mol": 474.3}
{"substituent": "methyl", "molecule": "Cc1cccc(CCC(F)(F)F)c1", "product": "Cc1cc[c]c(CCC(F)(F)F)c1 + [H]", "bond_dissociation_enthalpy_kj_per_mol": 472.6}
{"substituent": "carboxy", "molecule": "O=C(O)c1cccc(CCC(F)(F)F)c1", "product": "O=C(O)c1cc[c]c(CCC(F)(F)F)c1 + [H]", "bond_dissociation_enthalpy_kj_per_mol": 472.3}
{"substituent": "ethyl", "molecule": "CCc1cccc(CCC(F)(F)F)c1", "product": "CCc1cc[c]c(CCC(F)(F)F)c1 + [H]", "bond_dissociation_enthalpy_kj_per_mol": 472.5}
{"substituent": "methoxy", "molecule": "COc1cccc(CCC(F)(F)F)c1", "product": "COc1cc[c]c(CCC(F)(F)F)c1 + [H]", "bond_dissociation_enthalpy_kj_per_mol": 475.5}
{"substituent": "phenyl", "molecule": "FC(F)(F)CCc1cccc(-c2ccccc2)c1", "product": "FC(F)(F)CCc1[c]ccc(-c2ccccc2)c1 + [H]", "bond_dissociation_enthalpy_kj_per_mol": 472.8}
{"substituent": "mercapto", "molecule": "FC(F)(F)CCc1cccc(S)c1", "product": "FC(F)(F)CCc1[c]ccc(S)c1 + [H]", "bond_dissociation_enthalpy_kj_per_mol": 474.6}
{"substituent": "methylthio", "molecule": "CSc1cccc(CCC(F)(F)F)c1", "product": "CSc1cc[c]c(CCC(F)(F)F)c1 + [H]", "bond_dissociation_enthalpy_kj_per_mol": 474.6}
{"substituent": "fluoro", "molecule": "Fc1cccc(CCC(F)(F)F)c1", "product": "Fc1cc[c]c(CCC(F)(F)F)c1 + [H]", "bond_dissociation_enthalpy_kj_per_mol": 475.9}
{"substituent": "hydroxy", "molecule": "Oc1cccc(CCC(F)(F)F)c1", "product": "Oc1cc[c]c(CCC(F)(F)F)c1 + [H]", "bond_dissociation_enthalpy_kj_per_mol": 476.2}
{"substituent": "vinyl", "molecule": "C=Cc1cccc(CCC(F)(F)F)c1", "product": "C=Cc1cc[c]c(CCC(F)(F)F)c1 + [H]", "bond_dissociation_enthalpy_kj_per_mol": 472.9}
{"substituent": "trifluoromethyl", "molecule": "FC(F)(F)CCc1cccc(C(F)(F)F)c1", "product": "FC(F)(F)CCc1[c]ccc(C(F)(F)F)c1 + [H]", "bond_dissociation_enthalpy_kj_per_mol": 473.2}
{"substituent": "H", "molecule": "FC(F)(F)CCc1ccccc1", "product": "FC(F)(F)CCc1[c]cccc1 + [H]", "bond_dissociation_enthalpy_kj_per_mol": 471.5}
{"substituent": "acetyl", "molecule": "CC(=O)c1cccc(CCC(F)(F)F)c1", "product": "CC(=O)c1cc[c]c(CCC(F)(F)F)c1 + [H]", "bond_dissociation_enthalpy_kj_per_mol": 472.2}
{"substituent": "chloro", "molecule": "FC(F)(F)CCc1cccc(Cl)c1", "product": "FC(F)(F)CCc1[c]ccc(Cl)c1 + [H]", "bond_dissociation_enthalpy_kj_per_mol": 474.8}
{"substituent": "methoxycarbonyl", "molecule": "COC(=O)c1cccc(CCC(F)(F)F)c1", "product": "COC(=O)c1cc[c]c(CCC(F)(F)F)c1 + [H]", "bond_dissociation_enthalpy_kj_per_mol": 472.2}
{"substituent": "carbamoyl", "molecule": "NC(=O)c1cccc(CCC(F)(F)F)c1", "product": "NC(=O)c1cc[c]c(CCC(F)(F)F)c1 + [H]", "bond_dissociation_enthalpy_kj_per_mol": 472.7}
{"substituent": "cyclopropyl", "molecule": "FC(F)(F)CCc1cccc(C2CC2)c1", "product": "FC(F)(F)CCc1[c]ccc(C2CC2)c1 + [H]", "bond_dissociation_enthalpy_kj_per_mol": 473.4}
{"substituent": "amino", "molecule": "Nc1cccc(CCC(F)(F)F)c1", "product": "Nc1cc[c]c(CCC(F)(F)F)c1 + [H]", "bond_dissociation_enthalpy_kj_per_mol": 476.0}
{"substituent": "aminomethyl", "molecule": "NCc1cccc(CCC(F)(F)F)c1", "product": "NCc1cc[c]c(CCC(F)(F)F)c1 + [H]", "bond_dissociation_enthalpy_kj_per_mol": 472.0}
{"substituent": "hydroxymethyl", "molecule": "OCc1cccc(CCC(F)(F)F)c1", "product": "OCc1cc[c]c(CCC(F)(F)F)c1 + [H]", "bond_dissociation_enthalpy_kj_per_mol": 472.9}
{"substituent": "isopropyl", "molecule": "CC(C)c1cccc(CCC(F)(F)F)c1", "product": "CC(C)c1cc[c]c(CCC(F)(F)F)c1 + [H]", "bond_dissociation_enthalpy_kj_per_mol": 472.6}
{"substituent": "cyano", "molecule": "N#Cc1cccc(CCC(F)(F)F)c1", "product": "N#Cc1cc[c]c(CCC(F)(F)F)c1 + [H]", "bond_dissociation_enthalpy_kj_per_mol": 473.4}
{"substituent": "bromo", "molecule": "FC(F)(F)CCc1cccc(Br)c1", "product": "FC(F)(F)CCc1[c]ccc(Br)c1 + [H]", "bond_dissociation_enthalpy_kj_per_mol": 474.5}
{"substituent": "tert-butyl", "molecule": "CC(C)(C)c1cccc(CCC(F)(F)F)c1", "product": "CC(C)(C)c1cc[c]c(CCC(F)(F)F)c1 + [H]", "bond_dissociation_enthalpy_kj_per_mol": 472.7}
{"substituent": "acetoxy", "molecule": "CC(=O)Oc1cccc(CCC(F)(F)F)c1", "product": "CC(=O)Oc1cc[c]c(CCC(F)(F)F)c1 + [H]", "bond_dissociation_enthalpy_kj_per_mol": 474.7}
{"substituent": "ethynyl", "molecule": "C#Cc1cccc(CCC(F)(F)F)c1", "product": "C#Cc1cc[c]c(CCC(F)(F)F)c1 + [H]", "bond_dissociation_enthalpy_kj_per_mol": 473.0}
{"substituent": "methylsulfonyl", "molecule": "CS(=O)(=O)c1cccc(CCC(F)(F)F)c1", "product": "CS(=O)(=O)c1cc[c]c(CCC(F)(F)F)c1 + [H]", "bond_dissociation_enthalpy_kj_per_mol": 472.9}
{"substituent": "acetamido", "molecule": "CC(=O)Nc1cccc(CCC(F)(F)F)c1", "product": "CC(=O)Nc1cc[c]c(CCC(F)(F)F)c1 + [H]", "bond_dissociation_enthalpy_kj_per_mol": 475.1}
{"substituent": "formyl", "molecule": "O=Cc1cccc(CCC(F)(F)F)c1", "product": "O=Cc1cc[c]c(CCC(F)(F)F)c1 + [H]", "bond_dissociation_enthalpy_kj_per_mol": 472.4}

### Proton affinity

{"substituent": "tert-butyl", "molecule": "CC(C)(C)CNC(=O)C(N)c1cccs1", "product": "CC(C)(C)CNC(=O)C([NH3+])c1cccs1", "proton_affinity_kj_per_mol": 947.4}
{"substituent": "isopropenyl", "molecule": "C=C(C)CNC(=O)C(N)c1cccs1", "product": "C=C(C)CNC(=O)C([NH3+])c1cccs1", "proton_affinity_kj_per_mol": 942.5}
{"substituent": "phenoxy", "molecule": "NC(C(=O)NCOc1ccccc1)c1cccs1", "product": "[NH3+]C(C(=O)NCOc1ccccc1)c1cccs1", "proton_affinity_kj_per_mol": 939.9}
{"substituent": "dimethylamino", "molecule": "CN(C)CNC(=O)C(N)c1cccs1", "product": "CN(C)CNC(=O)C([NH3+])c1cccs1", "proton_affinity_kj_per_mol": 950.7}
{"substituent": "chloro", "molecule": "NC(C(=O)NCCl)c1cccs1", "product": "[NH3+]C(C(=O)NCCl)c1cccs1", "proton_affinity_kj_per_mol": 923.7}
{"substituent": "H", "molecule": "CNC(=O)C(N)c1cccs1", "product": "CNC(=O)C([NH3+])c1cccs1", "proton_affinity_kj_per_mol": 941.6}